Computed bond strengths (gas phase, 298.15 K, machine-learned potential, ±0.5 kcal/mol):

Cc1cncc(C(C)C)c1:

bond  radicals formed             bond dissociation enthalpy (kcal/mol)
C-C   [CH3] + CC(C)c1c[c]cnc1     103.5
C-C   Cc1c[c]cnc1 + C[CH]C        101.2
C-C   C[CH]c1cncc(C)c1 + [CH3]    76.7
C-H   [CH2]c1cncc(C(C)C)c1 + [H]  89.9
C-H   Cc1[c]ncc(C(C)C)c1 + [H]    106.8
C-H   Cc1cn[c]c(C(C)C)c1 + [H]    106.4
C-H   C[C](C)c1cncc(C)c1 + [H]    87.1
C-H   [CH2]C(C)c1cncc(C)c1 + [H]  101.6
C-H   Cc1[c]c(C(C)C)cnc1 + [H]    111.0

c1ncc2[nH]nnc2n1:

bond  radicals formed           bond dissociation enthalpy (kcal/mol)
C-H   [c]1ncc2[nH]nnc2n1 + [H]  110.2
C-H   [c]1ncnc2nn[nH]c12 + [H]  105.7
N-H   c1ncc2c(n1)N=N[N]2 + [H]  106.6

OB(O)c1nn[nH]n1:

bond  radicals formed          bond dissociation enthalpy (kcal/mol)
B-O   [OH] + O[B]c1nn[nH]n1    146.2
C-B   O[B]O + [c]1nn[nH]n1     123.7
O-H   [O]B(O)c1nn[nH]n1 + [H]  112.4
N-H   OB(O)C1=N[N]N=N1 + [H]   112.3

COP(OC)OCc1ccc(C)cc1:

bond  radicals formed                 bond dissociation enthalpy (kcal/mol)
C-O   [CH3] + COP([O])OCc1ccc(C)cc1   56.8
O-P   C[O] + CO[P]OCc1ccc(C)cc1       94.7
O-P   CO[P]OC + Cc1ccc(C[O])cc1       96.1
C-O   COP([O])OC + [CH2]c1ccc(C)cc1   46.4
C-C   [CH2]OP(OC)OC + Cc1cc[c]cc1     101.5
C-C   COP(OC)OCc1cc[c]cc1 + [CH3]     103.3
C-H   [CH2]OP(OC)OCc1ccc(C)cc1 + [H]  98.2
C-H   COP(OC)O[CH]c1ccc(C)cc1 + [H]   84.6
C-H   COP(OC)OCc1[c]cc(C)cc1 + [H]    112.9
C-H   COP(OC)OCc1c[c]c(C)cc1 + [H]    112.4
C-H   [CH2]c1ccc(COP(OC)OC)cc1 + [H]  89.3

CC(=O)CC(=O)NCOC(C)=O:

bond  radicals formed                  bond dissociation enthalpy (kcal/mol)
C-C   [CH3] + CC(=O)OCNC(=O)C[C]=O     85.9
C-C   C[C]=O + [CH2]C(=O)NCOC(C)=O     79.6
C-C   [CH2]C(C)=O + CC(=O)OCN[C]=O     82.5
C-N   CC(=O)C[C]=O + CC(=O)OC[NH]      100.1
C-N   CC(=O)CC([NH])=O + [CH2]OC(C)=O  100.3
C-O   [CH2]NC(=O)CC(C)=O + CC([O])=O   84.4
C-O   CC(=O)CC(=O)NC[O] + C[C]=O       99.9
C-C   CC(=O)CC(=O)NCO[C]=O + [CH3]     94.5
C-H   [CH2]C(=O)CC(=O)NCOC(C)=O + [H]  95.9
C-H   CC(=O)[CH]C(=O)NCOC(C)=O + [H]   92.5
N-H   CC(=O)CC(=O)[N]COC(C)=O + [H]    112.2
C-H   CC(=O)CC(=O)N[CH]OC(C)=O + [H]   97.6
C-H   [CH2]C(=O)OCNC(=O)CC(C)=O + [H]  98.8

COP(=O)(O)OCc1ccc(N)cc1:

bond  radicals formed                    bond dissociation enthalpy (kcal/mol)
C-O   [CH3] + Nc1ccc(COP([O])(=O)O)cc1   91.4
O-P   C[O] + Nc1ccc(CO[P](=O)O)cc1       113.3
O-P   CO[P](=O)OCc1ccc(N)cc1 + [OH]      123.8
O-P   CO[P](=O)O + Nc1ccc(C[O])cc1       114.2
C-O   COP([O])(=O)O + [CH2]c1ccc(N)cc1   80.4
C-C   [CH2]OP(=O)(O)OC + Nc1cc[c]cc1     105.2
C-N   COP(=O)(O)OCc1cc[c]cc1 + [NH2]     105.0
C-H   [CH2]OP(=O)(O)OCc1ccc(N)cc1 + [H]  100.3
O-H   COP([O])(=O)OCc1ccc(N)cc1 + [H]    114.6
C-H   COP(=O)(O)O[CH]c1ccc(N)cc1 + [H]   87.6
C-H   COP(=O)(O)OCc1[c]cc(N)cc1 + [H]    113.2
C-H   COP(=O)(O)OCc1c[c]c(N)cc1 + [H]    113.4
N-H   COP(=O)(O)OCc1ccc([NH])cc1 + [H]   91.8